Computed positions (Å), relaxed molecules. Atoms in the order of the SMILES, hydrogens last

25
C9H11NO3S
C -0.605 -3.325 1.181
S 0.567 -2.676 0.037
O 0.910 -3.711 -0.894
O 1.598 -2.015 0.785
C -0.344 -1.450 -0.900
C -0.785 -0.236 -0.125
N -1.852 -0.436 0.561
O -2.248 0.676 1.303
C -0.023 1.027 -0.248
C -0.683 2.246 -0.428
C 0.046 3.415 -0.602
C 1.436 3.385 -0.583
C 2.097 2.175 -0.403
C 1.374 0.998 -0.248
H -0.056 -4.072 1.752
H -0.962 -2.527 1.824
H -1.421 -3.786 0.633
H -1.198 -1.976 -1.321
H 0.341 -1.187 -1.705
H -3.026 0.345 1.759
H -1.762 2.277 -0.436
H -0.474 4.351 -0.749
H 2.001 4.297 -0.711
H 3.177 2.143 -0.385
H 1.892 0.062 -0.097

SMILES: CS(=O)(=O)C/C(=N/O)c1ccccc1

---

23
C11H10O2
C -3.572 -0.766 -0.134
C -2.812 -0.920 0.789
C -1.867 -1.123 1.882
C -0.454 -1.405 1.363
C 0.466 -1.799 2.502
O 0.144 -1.809 3.664
C 0.144 -0.231 0.650
C 0.563 -0.268 -0.621
C 1.139 0.847 -1.331
C 1.565 0.979 -2.620
C 2.036 2.322 -2.755
C 1.863 2.900 -1.542
O 1.319 2.020 -0.660
H -4.249 -0.622 -0.938
H -1.845 -0.242 2.525
H -2.194 -1.953 2.508
H -0.477 -2.254 0.672
H 1.491 -2.071 2.194
H 0.228 0.692 1.213
H 0.464 -1.180 -1.197
H 1.540 0.211 -3.372
H 2.446 2.790 -3.632
H 2.065 3.882 -1.158

SMILES: C#CC[C@H](C=O)/C=C/c1ccco1

---

13
C3H2F3NO4
O 0.038 -0.556 2.834
N 1.051 -0.687 2.175
O 2.197 -0.728 2.591
C 0.905 -0.775 0.699
O -0.281 -1.363 0.248
C -0.130 0.026 0.076
O 0.130 0.462 -1.212
C -0.965 0.890 -1.897
F -1.895 -0.052 -1.980
F -1.521 1.950 -1.313
F -0.572 1.225 -3.104
H 1.837 -1.037 0.223
H -0.797 0.644 0.662

SMILES: O=[N+]([O-])[C@H]1O[C@@H]1OC(F)(F)F

---

21
C6H11ClO3
O 0.793 -0.267 1.892
C 0.452 0.225 0.837
C 1.133 -0.150 -0.462
C 0.991 -1.645 -0.746
C -0.411 -2.013 -1.189
O -1.406 -1.585 -0.254
C -0.691 1.244 0.829
O -1.420 1.257 -0.371
C -0.176 2.639 1.108
Cl 1.044 3.174 -0.081
H 2.186 0.099 -0.329
H 0.742 0.445 -1.284
H 1.263 -2.206 0.150
H 1.685 -1.941 -1.534
H -0.660 -1.502 -2.117
H -0.497 -3.087 -1.360
H -1.256 -2.038 0.580
H -1.326 0.979 1.681
H -1.744 0.356 -0.494
H -0.998 3.346 1.057
H 0.294 2.673 2.086

SMILES: O=C(CCCO)[C@H](O)CCl